Bonds broken and formed (computed, isolated molecules, 298.15 K, bond dissociation enthalpies in kcal/mol, ±0.7 kcal/mol)

Oc1cccc(CNC2CCc3nnsc3N2)c1 + N → Nc1cccc(O)c1 + CNC1CCc2nnsc2N1
Broken: C-C in Oc1cccc(CNC2CCc3nnsc3N2)c1 97.5, N-H in N 107.2
Formed: C-N in Nc1cccc(O)c1 104.4, C-H in CNC1CCc2nnsc2N1 91.9
ΔH = 204.7 - 196.3 = 8.4 kcal/mol